Distorted molecules, calculated positions (Å) and forces (kcal/mol/Å, ±0.2). Atoms in the order of the SMILES, hydrogens last

C=C[C@H](N/C=C\C(F)(F)F)C(C)=O:

Energy above the relaxed shape: 185.4 kcal/mol

C1: at (-0.761, -2.510, -1.212); force (-43.8, 31.6, 16.4)
C2: at (-0.877, -1.226, -0.816); force (-161.8, 5.0, 2.8)
C3: at (-0.046, -0.079, -0.870); force (166.6, -50.4, 133.5)
N4: at (0.253, 0.617, 0.416); force (34.8, -436.1, -13.2)
C5: at (0.555, -0.491, 1.642); force (-57.2, -16.7, -350.6)
C6: at (0.726, -0.071, 2.740); force (-19.9, 228.3, 179.0)
C7: at (0.606, 1.356, 3.380); force (-6.8, 0.2, 5.7)
F8: at (1.763, 2.000, 3.711); force (-8.7, -31.5, -10.1)
F9: at (-0.039, 2.163, 2.591); force (-9.9, 23.3, -41.5)
F10: at (-0.150, 1.413, 4.499); force (14.0, -29.7, 6.2)
C11: at (-0.221, 0.932, -1.746); force (-62.7, 245.4, -113.0)
C12: at (-0.123, 0.744, -3.229); force (-6.8, -134.9, 25.5)
O13: at (-0.549, 2.244, -1.421); force (40.1, -159.5, -16.9)
H14: at (-1.674, -3.162, -1.152); force (31.3, 14.6, -3.9)
H15: at (0.132, -2.805, -1.680); force (24.8, -19.1, -5.6)
H16: at (-2.045, -0.731, -0.582); force (68.6, -48.6, -3.2)
H17: at (1.052, -0.657, -0.977); force (-44.6, 36.9, -23.5)
H18: at (0.184, 1.412, 0.666); force (-43.8, 299.3, 76.7)
H19: at (0.719, -1.584, 1.304); force (-7.3, 51.9, 10.2)
H20: at (1.171, -0.674, 3.277); force (85.9, -131.2, 142.2)
H21: at (0.865, 0.287, -3.482); force (-7.6, 26.5, -1.1)
H22: at (-0.469, 1.586, -3.748); force (-6.6, 16.6, -21.1)
H23: at (-0.730, -0.380, -3.436); force (21.4, 78.0, 5.4)

COC(=O)/C=C\C=C/CCO:

Energy above the relaxed shape: 268.2 kcal/mol

C1: at (-2.188, -2.510, 3.499); force (-179.1, 220.2, 31.2)
O2: at (-2.601, -1.739, 2.316); force (89.3, 39.5, -33.5)
C3: at (-1.450, -1.197, 1.613); force (103.5, -239.5, 282.0)
O4: at (-0.020, -1.783, 2.072); force (-137.3, 58.2, -35.8)
C5: at (-1.523, -0.538, 0.602); force (-41.8, 167.3, -358.4)
C6: at (-0.530, -0.204, -0.617); force (-196.4, 56.1, 69.9)
C7: at (0.698, -0.262, -0.335); force (114.2, 130.6, -201.8)
C8: at (1.676, 0.260, -1.327); force (34.1, -179.9, 236.9)
C9: at (1.553, 0.821, -2.444); force (-200.6, 207.1, -121.4)
C10: at (1.784, 2.537, -2.211); force (-77.6, -43.6, 85.8)
O11: at (0.737, 3.029, -1.234); force (65.0, -41.3, -7.3)
H12: at (-1.638, -1.926, 4.177); force (14.0, 29.6, 19.3)
H13: at (-3.205, -2.565, 3.836); force (-0.6, -36.3, 22.2)
H14: at (-1.637, -3.178, 3.273); force (140.2, -216.3, -69.8)
H15: at (-2.526, -0.302, 0.058); force (26.3, -10.7, 46.5)
H16: at (-0.848, 0.621, -1.367); force (-3.0, -46.3, 26.3)
H17: at (1.113, -0.795, 0.277); force (88.3, -125.3, 165.1)
H18: at (2.655, -0.251, -1.160); force (-9.5, 19.9, 6.1)
H19: at (2.202, 0.847, -3.135); force (111.7, -28.7, -117.4)
H20: at (0.452, 0.991, -2.908); force (52.7, -22.1, 21.6)
H21: at (2.778, 2.633, -1.901); force (29.3, 13.7, 13.1)
H22: at (1.458, 3.038, -3.019); force (-5.9, 31.1, -75.2)
H23: at (0.992, 2.485, -0.456); force (-16.6, 16.8, -5.3)